Isomers, calculated (isolated molecules, 298.15 K)

**C8H14OS2 (±0.9 kJ/mol)**

isomer: enthalpy above the lowest of these (kJ/mol)
C=C[C@H](CC)S/C=C/[S@](C)=O: 0
C=C[C@H](CC)S/C=C/[S@@](C)=O: 0
C=C[C@H](CC)S/C=C\[S@](C)=O: 9
C=C[C@H](CC)S/C=C\[S@@](C)=O: 10

**C12H10ClFO (±3 kJ/mol)**

Fc1ccc([C@H](Cl)Cc2ccco2)cc1: 0
C=C/C=C(\CCl)C(=O)c1ccc(F)cc1: 47
C=C/C=C(/C(=O)CCl)c1ccc(F)cc1: 57
C=C/C=C(/C(=O)CF)c1ccc(Cl)cc1: 68

**C17H14N2OS2 (±1.3 kJ/mol)**

O=Cc1sc2ccccc2c1/C=N/[C@H]1CCc2ncsc2C1: 0
O=Cc1sc2ccccc2c1/C=N\[C@H]1CCc2ncsc2C1: 18

**C8H14F2N2O (±1 kJ/mol)**

C[C@]1(/C=N/OC(F)F)CCCNC1: 0
C[C@]1(/C=N\OC(F)F)CCCNC1: 3

**C8H12O4 (±0.9 kJ/mol)**

C=C[C@H](O/C=C/CO)OC(C)=O: 0
C=C[C@H](O/C=C\CO)OC(C)=O: 1

**C14H13NO2S (±1.2 kJ/mol)**

C=C[C@H](S/C=C\CC(=O)O)c1ccc(C#N)cc1: 0
C=C[C@H](S/C=C/CC(=O)O)c1ccc(C#N)cc1: 2

**C8H14O3S (±0.9 kJ/mol)**

CS(=O)(=O)/C=C(\O)CC1CCC1: 0
CS(=O)(=O)/C=C(/O)CC1CCC1: 30

**C16H24N4O3S (±1.4 kJ/mol)**

O[C@H](C1CCSCC1)N1CC[C@H]2OCC[C@]2(Oc2cnncn2)C1: 0
O[C@H](C1CCSCC1)N1CC[C@H]2OCC[C@@]2(Oc2cnncn2)C1: 2
O[C@H](C1CCSCC1)N1CC[C@@H]2OCC[C@]2(Oc2cnncn2)C1: 3
O[C@H](C1CCSCC1)N1CC[C@@H]2OCC[C@@]2(Oc2cnncn2)C1: 16